Vibrations (computed, isolated molecules, harmonic):

C=C[C@H](CCl)O/C=C\[N+](=O)[O-], C6H8ClNO3:

Frequencies (harmonic, cm-1): 30, 37, 68, 74, 83, 119, 172, 265, 295, 327, 381, 391, 426, 518, 639, 703, 729, 796, 799, 836, 858, 939, 952, 966, 969, 1016, 1046, 1101, 1140, 1168, 1236, 1285, 1309, 1315, 1343, 1370, 1378, 1439, 1469, 1496, 1572, 1697, 1714, 3050, 3101, 3147, 3163, 3164, 3169, 3244, 3278
Zero-point energy: 3.830 eV
Entropy at 298.15 K (vibrations below 60 cm^-1 counted as 60): 460.3 J/(mol K)
Rotational constants (GHz): 2.061, 0.392, 0.342

CC(=O)CCCc1ccc(C#N)cc1, C12H13NO:

Frequencies (harmonic, cm-1): 18, 42, 46, 66, 116, 125, 144, 171, 245, 272, 346, 360, 407, 409, 431, 466, 508, 548, 567, 605, 656, 685, 729, 762, 800, 823, 849, 859, 899, 936, 968, 978, 992, 1022, 1041, 1062, 1104, 1128, 1174, 1198, 1206, 1214, 1221, 1238, 1300, 1318, 1342, 1366, 1386, 1392, 1414, 1444, 1457, 1474, 1483, 1486, 1505, 1547, 1611, 1659, 1772, 2280, 3028, 3041, 3045, 3055, 3066, 3099, 3112, 3119, 3163, 3176, 3178, 3206, 3207
Zero-point energy: 6.023 eV
Entropy at 298.15 K (vibrations below 60 cm^-1 counted as 60): 490.6 J/(mol K)
Rotational constants (GHz): 1.338, 0.361, 0.316

CC(=O)C[C@H]1C[C@H]1C, C7H12O:

Frequencies (harmonic, cm-1): 27, 54, 99, 135, 191, 270, 309, 346, 409, 451, 498, 606, 781, 794, 826, 846, 874, 924, 951, 1007, 1040, 1044, 1073, 1113, 1150, 1160, 1194, 1201, 1246, 1262, 1347, 1393, 1401, 1429, 1443, 1460, 1476, 1487, 1503, 1505, 1520, 1776, 3025, 3036, 3044, 3071, 3107, 3111, 3113, 3133, 3162, 3163, 3177, 3225
Zero-point energy: 4.773 eV
Entropy at 298.15 K (vibrations below 60 cm^-1 counted as 60): 397.5 J/(mol K)
Rotational constants (GHz): 3.662, 1.254, 1.170

CC(=O)C[C@H]1C[C@@H]1C, C7H12O:

Frequencies (harmonic, cm-1): 26, 66, 97, 119, 215, 259, 283, 334, 415, 444, 468, 602, 784, 808, 826, 853, 898, 912, 955, 1011, 1042, 1049, 1100, 1108, 1132, 1169, 1195, 1207, 1234, 1266, 1338, 1375, 1398, 1421, 1452, 1461, 1475, 1487, 1499, 1505, 1521, 1777, 3016, 3032, 3044, 3054, 3104, 3110, 3113, 3135, 3145, 3163, 3171, 3224
Zero-point energy: 4.767 eV
Entropy at 298.15 K (vibrations below 60 cm^-1 counted as 60): 398.9 J/(mol K)
Rotational constants (GHz): 4.092, 1.150, 0.979